Calculated isomers (isolated molecules, 298.15 K):

C9H13NO2 (±2 kJ/mol):

isomer	ΔH relative to the lowest isomer listed (kJ/mol)
C#CCC(=O)/C=C/[C@H](O)N(C)C	254
C#CCCC(CC#N)(OC)OC	233
CN(C)C/C(O)=C/c1ccco1	104
N#CCC(=O)C[C@H](O)C1CCC1	80
N#CCCC(=O)C[C@H](O)C1CC1	77
CC(C)(C)C(=O)/C=C\[C@H](O)C#N	64
COC(Cc1ccncc1)OC	62
COC(C)(OC)c1ccncc1	50
C=C(C)CC(=O)C[C@H](O)CC#N	35
CC(=O)N/C=C\C(=O)CC1CC1	27
C=C(C)/C=C/C(=O)CNC(C)=O	6
C=CCCC(=O)/C=C\NC(C)=O	0

C16H15N (±1.1 kJ/mol):

isomer	ΔH relative to the lowest isomer listed (kJ/mol)
C(=C/[C@H]1CNc2ccccc21)/c1ccccc1	9
C(=C\[C@H]1CNc2ccccc21)/c1ccccc1	0

C9H16BN5O4 (±1.2 kJ/mol):

isomer	ΔH relative to the lowest isomer listed (kJ/mol)
Nc1nc(C(=O)N[C@H]2OCCCC[C@@H]2B(O)O)n[nH]1	1
Nc1nc(C(=O)N[C@H]2OCCCC[C@H]2B(O)O)n[nH]1	0

C4H10BNO3 (±0.8 kJ/mol):

isomer	ΔH relative to the lowest isomer listed (kJ/mol)
COC[C@H]1N[C@H]1B(O)O	5
COC[C@H]1N[C@@H]1B(O)O	0

C17H20ClF2NO3 (±1.4 kJ/mol):

isomer	ΔH relative to the lowest isomer listed (kJ/mol)
COc1cc(C#C[C@H]2C[C@H](Cl)CN(C(F)F)C2)c(CO)c(OC)c1	11
COc1cc(C#C[C@H]2C[C@@H](Cl)CN(C(F)F)C2)c(CO)c(OC)c1	0

C10H7N5OS (±1.1 kJ/mol):

isomer	ΔH relative to the lowest isomer listed (kJ/mol)
C#Cc1ccnc(/C(=N/c2csnn2)OC)n1	32
C#Cc1ccnc(/C(=N\c2csnn2)OC)n1	0